Calculated acidities of OC1(C(F)F)CCC1 (isolated molecules, 298.15 K, ±0.02 eV)

ion formed: atom, deprotonation enthalpy (eV)
[O-]C1(C(F)F)CCC1: O, 15.703